**Chair cut from different solids and heated, 1.5 ps at each temperature, computed**

cut from,atoms,300 K,700 K,1100 K,1600 K,2200 K
table salt,Na28Cl28,loses its shape without heat,loses its shape without heat,loses its shape without heat,loses its shape without heat,loses its shape without heat
diamond,C12H18,holds its shape,holds its shape,holds its shape,holds its shape,holds its shape
copper,Cu42,loses its shape without heat,loses its shape without heat,loses its shape without heat,loses its shape without heat,loses its shape without heat
potassium bromide,K25Br25,loses its shape without heat,loses its shape without heat,loses its shape without heat,loses its shape without heat,loses its shape without heat
silver chloride,Ag20Cl20,loses its shape without heat,loses its shape without heat,loses its shape without heat,loses its shape without heat,loses its shape without heat
magnesium oxide,Mg12O12,bends but holds,bends but holds,bends but holds,rearranges,bends but holds
lithium fluoride,Li20F20,loses its shape without heat,loses its shape without heat,loses its shape without heat,loses its shape without heat,loses its shape without heat
silver,Ag60,loses its shape without heat,loses its shape without heat,loses its shape without heat,loses its shape without heat,loses its shape without heat
gold,Au58,loses its shape without heat,loses its shape without heat,loses its shape without heat,loses its shape without heat,loses its shape without heat
zinc sulfide,Zn10S10,loses its shape without heat,loses its shape without heat,loses its shape without heat,loses its shape without heat,loses its shape without heat
silicon,H20Si14,bends but holds,bends but holds,bends but holds,bends but holds,bends but holds
silicon carbide,C7H20Si7,bends but holds,bends but holds,bends but holds,bends but holds,bends but holds
cubic boron nitride,B7H20N7,holds its shape,holds its shape,holds its shape,holds its shape,loses a piece
gallium nitride,Ga10N10,loses its shape without heat,loses its shape without heat,loses its shape without heat,loses its shape without heat,loses its shape without heat
calcium oxide,Ca25O25,loses its shape without heat,loses its shape without heat,loses its shape without heat,loses its shape without heat,loses its shape without heat

---

**Dog cut from copper, Cu46**

Root-mean-square spreads of the atoms along three axes (Å): as cut 5.0 × 2.7 × 1.6, relaxed 3.0 × 2.0 × 1.8

Energy released: 23.5 eV, error not measured

As cut (Å):
Cu (-9.00, 0.01, 1.78); Cu (-7.20, 0.03, -0.02); Cu (-5.38, -3.60, -5.39); Cu (-5.40, -3.59, -1.81); Cu (-5.38, -1.83, -7.16); Cu (-5.38, -1.79, -3.59); Cu (-5.36, -1.78, -0.00); Cu (-5.39, -0.01, -5.35); Cu (-5.38, -0.05, -1.80); Cu (-5.41, -0.01, 1.80); Cu (-5.37, 1.81, -7.19); Cu (-5.38, 1.81, -3.59); Cu (-5.38, 1.81, 0.02); Cu (-3.61, -1.84, -5.38); Cu (-3.62, -1.80, -1.80); Cu (-3.56, -0.04, -0.03); Cu (-3.59, 1.79, -5.39); Cu (-3.58, 1.76, -1.78); Cu (-1.77, -1.78, 0.01); Cu (-1.78, -0.00, -1.79); Cu (-1.77, -0.04, 1.81); Cu (-1.80, 1.81, 0.01); Cu (0.01, -1.76, -1.78); Cu (0.03, 0.03, -0.01); Cu (-0.00, 1.78, -1.81); Cu (1.80, -1.73, -0.00); Cu (1.80, -0.00, -1.81); Cu (1.81, -0.00, 1.79); Cu (1.80, 1.79, -0.01); Cu (3.59, -3.58, -3.59); Cu (3.59, -1.80, -5.40); Cu (3.62, -1.83, -1.84); Cu (3.56, 0.04, -3.60); Cu (3.60, -0.00, -0.03); Cu (3.57, 1.80, -5.35); Cu (3.60, 1.77, -1.81); Cu (5.36, -1.79, -3.62); Cu (5.39, -1.77, 0.02); Cu (5.39, 0.04, -1.77); Cu (5.42, 0.01, 1.80); Cu (5.40, 1.83, -3.61); Cu (5.40, 1.77, 0.01); Cu (7.18, -1.79, 5.38); Cu (7.21, -0.02, 3.58); Cu (8.96, -1.80, 3.58); Cu (8.98, -0.01, 5.44)

Relaxed (Å):
Cu -3.72 -0.56 2.03
Cu -5.21 0.52 0.23
Cu -2.29 -3.92 -3.53
Cu -2.70 -3.48 -1.10
Cu -3.08 -2.12 -5.24
Cu -3.74 -2.08 -2.94
Cu -4.15 -1.65 -0.41
Cu -2.47 -0.02 -3.98
Cu -4.16 0.17 -2.08
Cu -3.69 1.97 1.62
Cu -0.07 0.08 -5.06
Cu -3.54 2.15 -3.39
Cu -3.91 2.36 -0.88
Cu -1.08 -1.96 -4.02
Cu -1.95 -1.21 -1.61
Cu -2.86 0.34 0.10
Cu -1.04 2.08 -3.91
Cu -2.11 3.64 -2.02
Cu -1.96 -1.93 0.79
Cu -1.88 1.26 -1.85
Cu -1.50 0.86 2.01
Cu -1.63 2.56 0.23
Cu -0.49 -3.18 -1.95
Cu -0.42 -0.08 -0.08
Cu 0.08 2.79 -1.56
Cu 0.38 -2.73 0.44
Cu -0.05 -0.10 -2.77
Cu -0.12 -1.10 2.20
Cu 0.68 1.84 0.91
Cu 1.75 -3.89 -1.46
Cu 1.24 -2.44 -3.60
Cu 1.28 -1.53 -1.38
Cu 2.47 -0.31 -3.31
Cu 1.82 -0.48 0.91
Cu 1.35 1.82 -3.53
Cu 1.52 0.98 -1.22
Cu 3.46 -2.42 -2.41
Cu 3.01 -2.55 0.17
Cu 3.41 -0.44 -0.99
Cu 4.31 -0.62 1.21
Cu 3.60 1.66 -2.25
Cu 3.22 1.55 0.40
Cu 5.31 -1.85 -0.73
Cu 5.42 0.74 -0.62
Cu 4.97 -0.43 -2.81
Cu 7.12 -0.57 -1.69

---

**Fish cut from silicon, H52Si41, heated, 1.5 ps at each temperature**

| temperature (K) | bonds left from before heating | pieces | outcome |
| --- | --- | --- | --- |
| 300 | 100% | 1 | holds its shape |
| 700 | 100% | 1 | holds its shape |
| 1100 | 100% | 1 | holds its shape |
| 1600 | 100% | 1 | holds its shape |
| 2200 | 100% | 1 | holds its shape |

---

**Heart cut from germanium, Ge33H36, heated, 1.5 ps at each temperature**

| temperature (K) | bonds left from before heating | pieces | outcome |
| --- | --- | --- | --- |
| 300 | 100% | 1 | holds its shape |
| 700 | 100% | 1 | holds its shape |
| 1100 | 100% | 1 | holds its shape |
| 1600 | 100% | 1 | holds its shape |
| 2200 | 94% | 2 | loses a piece |

Pieces at the end of 2200 K: Ge33H35 and H

---

**Skateboard cut from silver, Ag60**

Root-mean-square spreads of the atoms along three axes (Å): as cut 5.2 × 4.3 × 1.6, relaxed 3.4 × 3.0 × 2.1

Energy released: 21.2 eV, error not measured

---

**Starfish cut from diamond, C26H28, heated, 1.5 ps at each temperature**

| temperature (K) | bonds left from before heating | pieces | outcome |
| --- | --- | --- | --- |
| 300 | 100% | 1 | holds its shape |
| 700 | 100% | 1 | holds its shape |
| 1100 | 100% | 1 | holds its shape |
| 1600 | 100% | 1 | holds its shape |
| 2200 | 100% | 1 | holds its shape |